**Bond dissociation enthalpies of Nc1ccc(C2C=COC=C2)cc1, calculated (isolated molecules, 298.15 K, machine-learned potential, ±2 kJ/mol)**

bond: radicals formed | bond dissociation enthalpy (kJ/mol)
- C-H: Nc1ccc([C]2C=COC=C2)cc1 + [H] (hydrogen atom) | 289
- C-C: Nc1cc[c]cc1 + [CH]1C=COC=C1 | 327
- N-H: [NH]c1ccc(C2C=COC=C2)cc1 + [H] (hydrogen atom) | 378
- C-N: [NH2] (amino radical) + [c]1ccc(C2C=COC=C2)cc1 | 435
- C-H: Nc1c[c]c(C2C=COC=C2)cc1 + [H] (hydrogen atom) | 470
- C-H: Nc1[c]cc(C2C=COC=C2)cc1 + [H] (hydrogen atom) | 472
- C-H: Nc1ccc(C2C=[C]OC=C2)cc1 + [H] (hydrogen atom) | 475
- C-H: Nc1ccc(C2[C]=COC=C2)cc1 + [H] (hydrogen atom) | 475